Vibrations (calculated, gas phase, harmonic)

CC/C(=N\C1CCCC1)[C@@]1(NO)CCCC[C@@]1(OCN)C(F)(F)F, C16H28F3N3O2

Vibrational wavenumbers, cm⁻¹: 16, 42, 49, 58, 77, 90, 102, 106, 132, 139, 142, 146, 153, 170, 187, 195, 212, 217, 230, 247, 266, 288, 306, 314, 328, 345, 350, 373, 397, 416, 442, 460, 484, 513, 526, 573, 584, 589, 602, 613, 655, 668, 684, 705, 732, 752, 792, 798, 808, 821, 835, 868, 877, 889, 904, 918, 931, 946, 961, 965, 970, 982, 1001, 1016, 1025, 1027, 1055, 1062, 1073, 1089, 1090, 1097, 1099, 1103, 1133, 1144, 1158, 1187, 1193, 1194, 1200, 1213, 1232, 1236, 1244, 1250, 1267, 1281, 1289, 1299, 1306, 1316, 1319, 1320, 1352, 1353, 1357, 1366, 1373, 1379, 1380, 1386, 1390, 1404, 1407, 1416, 1453, 1481, 1485, 1490, 1493, 1494, 1496, 1506, 1509, 1512, 1518, 1520, 1522, 1532, 1660, 1689, 3041, 3043, 3044, 3047, 3049, 3050, 3062, 3065, 3073, 3075, 3079, 3080, 3092, 3095, 3099, 3102, 3107, 3112, 3119, 3124, 3126, 3132, 3156, 3156, 3502, 3543, 3640, 3653
Zero-point energy: 281.4 kcal/mol
Entropy at 298.15 K (vibrations below 60 cm^-1 counted as 60): 682.1 J/(mol K)
Rotational constants (GHz): 0.336, 0.211, 0.185

O=C1C=CC[C@@H](c2ccc(Cl)cc2)C1, C12H11ClO

Vibrational wavenumbers, cm⁻¹: 32, 57, 76, 104, 165, 201, 239, 305, 324, 356, 415, 427, 458, 467, 502, 543, 602, 640, 657, 728, 737, 747, 817, 841, 845, 893, 906, 940, 963, 981, 982, 1009, 1034, 1057, 1109, 1122, 1124, 1159, 1188, 1199, 1219, 1254, 1275, 1287, 1314, 1322, 1346, 1370, 1394, 1421, 1444, 1462, 1480, 1532, 1621, 1648, 1668, 1744, 3016, 3025, 3036, 3076, 3115, 3163, 3177, 3178, 3199, 3211, 3212
Zero-point energy: 124.6 kcal/mol
Entropy at 298.15 K (vibrations below 60 cm^-1 counted as 60): 457.6 J/(mol K)
Rotational constants (GHz): 1.968, 0.244, 0.237